**Conformers, calculated (gas phase, atoms numbered as in the SMILES, hydrogens last, ±0.1 kcal/mol)**

CC(=O)N[C@]1(NC(=O)[C@@H]2CCNC2)C[C@H]2CSCC[C@@]2(NO)C1

| conformer | shape | energy above the lowest (kcal/mol) |
| --- | --- | --- |
| 1 | C1-C2-N4-C5 -176°; C2-N4-C5-N6 -130°; N4-C5-N6-C7 -54°; C5-N6-C7-O8 -2°; N6-C7-C9-C10 -142°; C14 on C15 equatorial; N21 on C20 equatorial; C23 on C20 axial; hydrogen bond N4-H···O8 2.08 Å; hydrogen bond O22-H···O3 1.82 Å | 0.00 |
| 2 | C1-C2-N4-C5 172°; C2-N4-C5-N6 -54°; N4-C5-N6-C7 -54°; C5-N6-C7-O8 -15°; N6-C7-C9-C10 -53°; C14 on C15 equatorial; N21 on C20 equatorial; C23 on C20 axial | 2.55 |
| 3 | C1-C2-N4-C5 -173°; C2-N4-C5-N6 58°; N4-C5-N6-C7 59°; C5-N6-C7-O8 14°; N6-C7-C9-C10 -47°; C14 on C15 equatorial; N21 on C20 equatorial; C23 on C20 axial | 3.05 |
| 4 | C1-C2-N4-C5 -170°; C2-N4-C5-N6 -173°; N4-C5-N6-C7 -55°; C5-N6-C7-O8 5°; N6-C7-C9-C10 -141°; hydrogen bond N4-H···O8 2.09 Å; hydrogen bond O22-H···O3 1.85 Å | 4.28 |
| 5 | C1-C2-N4-C5 -175°; C2-N4-C5-N6 -59°; N4-C5-N6-C7 -178°; C5-N6-C7-O8 15°; N6-C7-C9-C10 -151°; hydrogen bond N6-H···O3 2.17 Å | 5.05 |

C#C[C@H]1CC[C@H]1c1ccc(C#N)cc1

| conformer | shape | energy above the lowest (kcal/mol) |
| --- | --- | --- |
| 1 | C5-C6-C7-C8 -24° | 0.00 |
| 2 | C5-C6-C7-C8 19° | 0.46 |

O=Cc1ccc(-c2ccco2)o1

| conformer | shape | energy above the lowest (kcal/mol) |
| --- | --- | --- |
| 1 | O1-C2-C3-C4 0°; C5-C6-C7-C8 -180° | 0.00 |
| 2 | O1-C2-C3-C4 0°; C5-C6-C7-C8 0° | 1.54 |